## Bonds broken and formed, computed (gas phase, 298.15 K, bond dissociation enthalpies in kJ/mol, ±2 kJ/mol)

C#CC(O)CC(F)F + O -> OC(F)F + C#CC(C)O; broken C-C in C#CC(O)CC(F)F 407, O-H in O 496; formed C-O in OC(F)F 468, C-H in C#CC(C)O 433; ΔH 903 - 901 = 2 kJ/mol

CC#CC=C(C)O + OO -> O + CC#CC=C(O)CO; broken H-C in CC#CC=C(C)O 363, O-O in OO 210; formed H-O in O 496, C-O in CC#CC=C(O)CO 324; ΔH 573 - 820 = -247 kJ/mol

N#CCC(=O)C(=O)C#N + N -> N#CN + CC(=O)C(=O)C#N; broken C-C in N#CCC(=O)C(=O)C#N 449, N-H in N 449; formed C-N in N#CN 489, C-H in CC(=O)C(=O)C#N 398; ΔH 898 - 887 = 11 kJ/mol

CCC(=O)C(=O)CBr + N -> CCC(=O)C(N)=O + CBr; broken C-C in CCC(=O)C(=O)CBr 337, N-H in N 449; formed C-N in CCC(=O)C(N)=O 424, C-H in CBr 421; ΔH 786 - 845 = -59 kJ/mol